One bond to hydrogen stretched or pressed: computed positions (Å) and forces (kcal/mol/Å, ±0.2); atoms in the order of the SMILES, hydrogens last

molecule,bond,relaxed length (Å),length (Å),"force on H, away from its neighbour (kcal/mol/Å)",energy above the relaxed shape (kcal/mol)
C=C[C@@H](S/C=C/C(F)F)c1ccc(C)cc1,C14–H28,1.088,1.306,-91.9,12.2

## C=C[C@@H](S/C=C/C(F)F)c1ccc(C)cc1

{"atoms": ["C", "C", "C", "S", "C", "C", "C", "F", "F", "C", "C", "C", "C", "C", "C", "C", "H", "H", "H", "H", "H", "H", "H", "H", "H", "H", "H", "H", "H", "H"],
 "positions": [[-1.335, -2.518, -1.135], [-0.734, -1.775, -0.207], [-0.442, -0.319, -0.383], [-1.397, 0.691, 0.818], [-3.024, 0.284, 0.349], [-4.087, 1.036, 0.644], [-5.452, 0.592, 0.279], [-6.229, 0.451, 1.39], [-6.067, 1.532, -0.494], [1.014, 0.013, -0.173], [1.768, 0.533, -1.219], [3.118, 0.822, -1.043], [3.745, 0.602, 0.179], [5.205, 0.9, 0.374], [2.981, 0.086, 1.229], [1.635, -0.205, 1.059], [-1.522, -3.57, -0.977], [-1.644, -2.092, -2.081], [-0.428, -2.212, 0.735], [-0.738, -0.002, -1.383], [-3.142, -0.662, -0.17], [-4.007, 1.985, 1.158], [-5.467, -0.353, -0.264], [1.3, 0.714, -2.177], [3.688, 1.226, -1.869], [5.361, 1.541, 1.24], [5.77, -0.017, 0.538], [5.705, 1.499, -0.673], [3.446, -0.087, 2.19], [1.062, -0.595, 1.89]],
 "forces": [[-0.6, -0.6, -0.4], [0.4, 0.8, 0.1], [0.2, -0.3, 0.0], [0.0, 0.1, -0.1], [-0.2, 0.4, 0.3], [0.1, -0.2, -0.2], [0.3, -0.8, -0.4], [-0.1, 0.1, 0.2], [-0.2, 0.2, 0.0], [-0.1, 0.2, 0.1], [0.1, -0.4, 0.9], [-1.5, -0.2, -0.9], [2.3, 2.4, -4.2], [28.6, 35.5, -63.4], [0.7, 0.1, 0.0], [0.1, 0.0, -0.6], [0.0, 0.3, 0.0], [0.0, 0.0, 0.0], [0.0, -0.2, 0.2], [0.0, -0.1, 0.0], [0.0, -0.3, -0.1], [0.1, 0.1, 0.2], [0.1, 0.3, 0.2], [0.0, 0.1, -0.2], [0.4, 0.1, 0.3], [1.7, 2.9, -2.8], [2.0, 1.5, -3.8], [-34.6, -42.2, 74.0], [0.1, -0.1, 0.7], [0.1, 0.0, 0.0]]}